Acidities (calculated, isolated molecules, 298.15 K, ±2 kJ/mol)

COC(Cc1ccco1)(OC)OC(C)=O:

ion formed: atom | deprotonation enthalpy (kJ/mol)
[CH2-]C(=O)OC(Cc1ccco1)(OC)OC: C | 1518.7

COC(F)(CNC(C)=O)OC:

COC(F)(C[N-]C(C)=O)OC: N | 1491.3
[CH2-]C(=O)NCC(F)(OC)OC: C | 1557.1

COC(N)(CCN)OC:

COC([NH-])(CCN)OC: N | 1576.2
COC(N)(CC[NH-])OC: N | 1612.3

COC(N)(Cc1cccs1)OC:

COC([NH-])(Cc1cccs1)OC: N | 1557.7

COC(S)(CNC(C)=O)OC:

COC([S-])(CNC(C)=O)OC: S | 1407.6
COC(S)(C[N-]C(C)=O)OC: N | 1467.4
[CH2-]C(=O)NCC(S)(OC)OC: C | 1556.9